A relaxed molecule, calculated positions (Å). Atoms in no particular order

atom  x (Å)   y (Å)   z (Å)
C1    -2.065  -1.791  -2.382
H2    -1.064  1.386   0.263
C3    -1.125  -0.292  -1.017
C4    0.665   0.135   0.689
C5    -2.567  -1.937  -1.134
H6    0.803   2.625   3.121
H7    -2.333  -2.370  -3.247
H8    0.528   0.917   3.520
C9    -0.365  0.748   -0.282
C10   1.243   1.241   1.552
C11   0.432   1.678   2.742
H12   2.810   0.914   -0.529
H13   -0.626  1.751   2.495
H14   -0.508  -0.317  -3.095
H15   2.481   -1.018  0.656
H16   0.140   -0.566  1.344
H17   1.319   -1.450  -0.605
C18   1.761   -0.615  -0.063
O19   2.409   0.192   -1.026
H20   -3.295  -2.597  -0.703
C21   -1.119  -0.716  -2.306
O22   -2.005  -1.033  -0.283
H23   0.163   1.366   -1.005
O24   2.317   1.751   1.298

Bonds of each atom but hydrogen, with their lengths:
C1: C5 1.353, H7 1.075, C21 1.434
C3: C9 1.483, C21 1.357, O22 1.365
C4: C9 1.543, C10 1.517, H16 1.094, C18 1.526
C5: C1 1.353, H20 1.073, O22 1.363
C9: H2 1.092, C3 1.483, C4 1.543, H23 1.088
C10: C4 1.517, C11 1.505, O24 1.216
C11: H6 1.085, H8 1.093, C10 1.505, H13 1.089
C18: C4 1.526, H15 1.094, H17 1.089, O19 1.414
O19: H12 0.964, C18 1.414
C21: C1 1.434, C3 1.357, H14 1.075
O22: C3 1.365, C5 1.363
O24: C10 1.216

Double bond: C10=O24
Aromatic bonds: C1:C5, C1:C21, C3:C21, C3:O22, C5:O22

SMILES: CC(=O)[C@H](CO)Cc1ccco1

Atoms in the order of the SMILES: C11, C10, O24, C4, C18, O19, C9, C3, C21, C1, C5, O22